## Reaction enthalpies from bond strengths, computed (gas phase, 298.15 K, bond dissociation enthalpies in kcal/mol, from a machine-learned potential, ±0.5 kcal/mol)

C=CCC=Cc1ccc(F)cc1 + S (hydrogen sulfide) -> Fc1ccc(C=CCS)cc1 + C=C (ethylene); broken C-C in C=CCC=Cc1ccc(F)cc1 81.4, S-H in S (hydrogen sulfide) 90.9; formed C-S in Fc1ccc(C=CCS)cc1 56.2, C-H in C=C (ethylene) 110.5; ΔH 172.3 - 166.7 = 5.6 kcal/mol

C=CCCC(C)=O + OO (hydrogen peroxide) -> O (water) + C=CC(O)CC(C)=O; broken H-C in C=CCCC(C)=O 85.8, O-O in OO (hydrogen peroxide) 50.1; formed H-O in O (water) 118.6, C-O in C=CC(O)CC(C)=O 83.5; ΔH 135.9 - 202.1 = -66.2 kcal/mol

C=CCCCl + OO (hydrogen peroxide) -> OC=CCCCl + O (water); broken C-H in C=CCCCl 110.9, O-O in OO (hydrogen peroxide) 50.1; formed C-O in OC=CCCCl 109.8, H-O in O (water) 118.6; ΔH 161.0 - 228.4 = -67.4 kcal/mol

C=CCN(C)C + CCl (chloromethane) -> CC=CCN(C)C + Cl (hydrogen chloride); broken C-H in C=CCN(C)C 111.2, C-Cl in CCl (chloromethane) 83.6; formed C-C in CC=CCN(C)C 101.8, H-Cl in Cl (hydrogen chloride) 103.0; ΔH 194.8 - 204.8 = -10.0 kcal/mol

C=CCOc1ccccc1 + CCl (chloromethane) -> CC=CCOc1ccccc1 + Cl (hydrogen chloride); broken C-H in C=CCOc1ccccc1 111.6, C-Cl in CCl (chloromethane) 83.6; formed C-C in CC=CCOc1ccccc1 102.3, H-Cl in Cl (hydrogen chloride) 103.0; ΔH 195.2 - 205.3 = -10.1 kcal/mol